**Bond dissociation enthalpy by substituent, calculated (gas phase, 298.15 K, ±0.6 kcal/mol)**

substituent	molecule	product	bond dissociation enthalpy (kcal/mol)
vinyl	C=CCNC(=O)C(N)C(=O)OC	C=C[CH]NC(=O)C(N)C(=O)OC + [H]	79.1
formyl	COC(=O)C(N)C(=O)NCC=O	COC(=O)C(N)C(=O)N[CH]C=O + [H]	80.2
acetyl	COC(=O)C(N)C(=O)NCC(C)=O	COC(=O)C(N)C(=O)N[CH]C(C)=O + [H]	81.7
ethynyl	C#CCNC(=O)C(N)C(=O)OC	C#C[CH]NC(=O)C(N)C(=O)OC + [H]	81.9
phenyl	COC(=O)C(N)C(=O)NCc1ccccc1	COC(=O)C(N)C(=O)N[CH]c1ccccc1 + [H]	82.1
4-fluorophenyl	COC(=O)C(N)C(=O)NCc1ccc(F)cc1	COC(=O)C(N)C(=O)N[CH]c1ccc(F)cc1 + [H]	82.6
cyano	COC(=O)C(N)C(=O)NCC#N	COC(=O)C(N)C(=O)N[CH]C#N + [H]	84.5
carboxy	COC(=O)C(N)C(=O)NCC(=O)O	COC(=O)C(N)C(=O)N[CH]C(=O)O + [H]	84.5
methoxycarbonyl	COC(=O)CNC(=O)C(N)C(=O)OC	COC(=O)[CH]NC(=O)C(N)C(=O)OC + [H]	85.0
carbamoyl	COC(=O)C(N)C(=O)NCC(N)=O	COC(=O)C(N)C(=O)N[CH]C(N)=O + [H]	86.2
silyl	COC(=O)C(N)C(=O)NC[SiH3]	COC(=O)C(N)C(=O)N[CH][SiH3] + [H]	88.0
nitro	COC(=O)C(N)C(=O)NC[N+](=O)[O-]	COC(=O)C(N)C(=O)N[CH][N+](=O)[O-] + [H]	89.0
acetamido	COC(=O)C(N)C(=O)NCNC(C)=O	COC(=O)C(N)C(=O)N[CH]NC(C)=O + [H]	90.4
methylthio	COC(=O)C(N)C(=O)NCSC	COC(=O)C(N)C(=O)N[CH]SC + [H]	91.7
hydroxy	COC(=O)C(N)C(=O)NCO	COC(=O)C(N)C(=O)N[CH]O + [H]	92.0
aminomethyl	COC(=O)C(N)C(=O)NCCN	COC(=O)C(N)C(=O)N[CH]CN + [H]	92.2
mercapto	COC(=O)C(N)C(=O)NCS	COC(=O)C(N)C(=O)N[CH]S + [H]	92.2
cyclopropyl	COC(=O)C(N)C(=O)NCC1CC1	COC(=O)C(N)C(=O)N[CH]C1CC1 + [H]	92.4
ethyl	CCCNC(=O)C(N)C(=O)OC	CC[CH]NC(=O)C(N)C(=O)OC + [H]	92.5
methyl	CCNC(=O)C(N)C(=O)OC	C[CH]NC(=O)C(N)C(=O)OC + [H]	92.6
H	CNC(=O)C(N)C(=O)OC	[CH2]NC(=O)C(N)C(=O)OC + [H]	93.4
hydroxymethyl	COC(=O)C(N)C(=O)NCCO	COC(=O)C(N)C(=O)N[CH]CO + [H]	93.5
amino	COC(=O)C(N)C(=O)NCN	COC(=O)C(N)C(=O)N[CH]N + [H]	93.6
isopropyl	COC(=O)C(N)C(=O)NCC(C)C	COC(=O)C(N)C(=O)N[CH]C(C)C + [H]	93.7
dimethylamino	COC(=O)C(N)C(=O)NCN(C)C	COC(=O)C(N)C(=O)N[CH]N(C)C + [H]	94.0
methylsulfonyl	COC(=O)C(N)C(=O)NCS(C)(=O)=O	COC(=O)C(N)C(=O)N[CH]S(C)(=O)=O + [H]	94.1
chloro	COC(=O)C(N)C(=O)NCCl	COC(=O)C(N)C(=O)N[CH]Cl + [H]	94.6
phenoxy	COC(=O)C(N)C(=O)NCOc1ccccc1	COC(=O)C(N)C(=O)N[CH]Oc1ccccc1 + [H]	95.2
bromo	COC(=O)C(N)C(=O)NCBr	COC(=O)C(N)C(=O)N[CH]Br + [H]	95.6
tert-butyl	COC(=O)C(N)C(=O)NCC(C)(C)C	COC(=O)C(N)C(=O)N[CH]C(C)(C)C + [H]	95.6
benzyl	COC(=O)C(N)C(=O)NCCc1ccccc1	COC(=O)C(N)C(=O)N[CH]Cc1ccccc1 + [H]	95.8
trifluoromethyl	COC(=O)C(N)C(=O)NCC(F)(F)F	COC(=O)C(N)C(=O)N[CH]C(F)(F)F + [H]	96.1
methoxy	COCNC(=O)C(N)C(=O)OC	CO[CH]NC(=O)C(N)C(=O)OC + [H]	96.1
acetoxy	COC(=O)C(N)C(=O)NCOC(C)=O	COC(=O)C(N)C(=O)N[CH]OC(C)=O + [H]	98.2
fluoro	COC(=O)C(N)C(=O)NCF	COC(=O)C(N)C(=O)N[CH]F + [H]	98.7